Calculated positions (Å) and forces (meV/Å, ±9), a distorted molecule. Atoms in the order of the SMILES, hydrogens last

**C#C[C@H]1C[C@H]1/C=C\B(O)O**

Energy above the relaxed shape: 8136 meV

19
positions, forces
C -1.846 1.717 -2.719 1280 -7155 3045
C -1.616 0.521 -2.095 -2473 11096 -7423
C -1.396 -0.541 -1.298 -5337 -3963 1306
C -0.225 -1.453 -1.366 1539 12395 -4698
C -0.398 -0.450 -0.319 -1689 -5924 5899
C 0.398 0.582 -0.093 5847 7891 3503
C 1.059 1.037 1.147 -88 -1154 -4125
B 1.262 -0.012 2.489 -269 9496 -5412
O 1.288 -1.251 2.327 128 345 19137
O 1.553 0.950 3.379 -477 -4943 5828
H -2.058 2.476 -3.523 387 -1324 1452
H -2.410 -1.061 -0.817 2448 1373 -1683
H -0.289 -2.286 -1.140 -1656 -13932 3844
H 0.491 -1.301 -2.126 571 646 -712
H -0.789 -0.994 0.632 915 1009 -1293
H 0.442 1.250 -0.969 350 53 472
H 1.765 2.092 1.037 -2299 -3200 414
H 1.293 -1.482 1.590 -77 -6023 -18447
H 1.464 0.216 4.179 900 3318 -1105